Isomers, computed (gas phase, 298.15 K, ±0.011 eV):

C9H10O2

isomer	relative enthalpy (eV)
C#C[C@@H]1C=CCC[C@@H]1C(=O)O	0.012
C#C[C@@H]1C=CCC[C@H]1C(=O)O	0.000

C13H17N3O3

isomer	relative enthalpy (eV)
O=C(Nc1cccnc1)[C@@]1(/C=N\O)CCCOCC1	0.089
O=C(Nc1cccnc1)[C@@]1(/C=N/O)CCCOCC1	0.000